Calculated electron affinities of radicals (gas phase, 298.15 K, ±2 kJ/mol)

radical,anion,electron affinity (kJ/mol)
[CH2]C(=O)c1ccc(SC)cc1,[CH2-]C(=O)c1ccc(SC)cc1,207
CSc1ccc(C([NH])=O)cc1,CSc1ccc(C([NH-])=O)cc1,300
CSc1ccc(C[NH])cc1,CSc1ccc(C[NH-])cc1,108